**Geometry and vibrations (calculated, isolated molecules, Å, at the energy minimum)**

**CC(=O)Oc1nc(C(C)C)co1, C8H11NO3**

23
C8H11NO3
C -4.348 1.033 -1.463
C -3.038 0.363 -1.215
O -2.801 -0.806 -1.215
O -2.065 1.316 -0.966
C -0.836 0.823 -0.705
N -0.296 0.668 0.447
C 0.987 0.194 0.143
C 1.965 -0.138 1.219
C 1.394 -1.216 2.139
C 3.306 -0.562 0.636
C 1.104 0.106 -1.200
O -0.081 0.520 -1.767
H -5.101 0.282 -1.670
H -4.253 1.718 -2.301
H -4.625 1.616 -0.587
H 2.109 0.771 1.811
H 1.249 -2.144 1.585
H 2.079 -1.412 2.963
H 0.434 -0.909 2.546
H 3.196 -1.474 0.047
H 4.017 -0.766 1.435
H 3.727 0.212 -0.004
H 1.879 -0.195 -1.878

Harmonic vibrations (cm^-1): 39, 47, 64, 96, 105, 156, 185, 238, 268, 284, 328, 366, 402, 453, 522, 586, 607, 633, 671, 722, 761, 818, 898, 904, 935, 977, 990, 1008, 1040, 1072, 1106, 1133, 1149, 1184, 1223, 1245, 1269, 1345, 1375, 1394, 1406, 1413, 1422, 1481, 1486, 1497, 1499, 1510, 1521, 1640, 1645, 1853, 3030, 3034, 3038, 3070, 3106, 3112, 3120, 3133, 3146, 3188, 3307
Zero-point energy: 5.037 eV
Entropy at 298.15 K (vibrations below 60 cm^-1 counted as 60): 462.2 J/(mol K)
Rotational constants (GHz): 2.521, 0.470, 0.439

**C#C[C@H]1CNC[C@H]1[C@@H](/C=N/O)[C@@H]1C[C@H](C)CN1C(N)=O, C14H22N4O2**

42
C14H22N4O2
C -4.107 -0.360 1.314
C -3.569 0.266 0.435
C -2.897 1.064 -0.589
C -3.320 2.539 -0.490
N -2.591 3.075 0.659
C -1.328 2.316 0.756
C -1.385 1.205 -0.315
C -0.662 -0.079 0.079
C -0.806 -1.112 -0.993
N -1.073 -2.318 -0.683
O -1.137 -3.117 -1.839
C 0.819 0.203 0.391
C 1.664 0.669 -0.800
C 3.044 0.058 -0.560
C 3.917 -0.022 -1.797
C 2.687 -1.300 0.039
N 1.508 -1.007 0.839
C 1.258 -1.484 2.089
N 2.002 -2.597 2.457
O 0.463 -0.953 2.850
H -4.572 -0.929 2.080
H -3.091 0.638 -1.574
H -4.391 2.673 -0.365
H -3.007 3.056 -1.399
H -3.138 2.892 1.489
H -0.475 2.973 0.587
H -1.223 1.881 1.752
H -0.944 1.588 -1.242
H -1.107 -0.475 0.993
H -0.682 -0.844 -2.042
H -1.405 -3.968 -1.485
H 0.851 0.935 1.200
H 1.265 0.273 -1.737
H 1.691 1.754 -0.883
H 3.552 0.638 0.215
H 4.872 -0.500 -1.579
H 3.420 -0.600 -2.577
H 4.123 0.971 -2.194
H 3.482 -1.708 0.660
H 2.457 -2.017 -0.759
H 1.629 -3.021 3.290
H 2.208 -3.258 1.728

Harmonic vibrations (cm^-1): 21, 32, 35, 52, 61, 89, 100, 116, 124, 128, 137, 172, 188, 211, 231, 251, 269, 278, 310, 348, 355, 372, 404, 415, 417, 443, 484, 521, 552, 558, 597, 607, 644, 655, 656, 675, 712, 732, 788, 808, 833, 850, 875, 885, 913, 939, 947, 955, 957, 966, 972, 975, 1019, 1026, 1053, 1087, 1108, 1117, 1131, 1143, 1150, 1156, 1176, 1190, 1200, 1225, 1236, 1257, 1263, 1275, 1277, 1284, 1292, 1317, 1324, 1329, 1336, 1364, 1370, 1378, 1380, 1386, 1405, 1412, 1420, 1453, 1473, 1476, 1497, 1505, 1506, 1508, 1521, 1525, 1634, 1698, 1746, 2169, 2990, 3012, 3032, 3034, 3036, 3039, 3045, 3056, 3071, 3084, 3086, 3093, 3102, 3105, 3110, 3115, 3126, 3462, 3546, 3574, 3688, 3844
Zero-point energy: 9.774 eV
Entropy at 298.15 K (vibrations below 60 cm^-1 counted as 60): 621.4 J/(mol K)
Rotational constants (GHz): 0.455, 0.236, 0.221

**C=C[C@H](S/C=C/COC)C(C)C, C10H18OS**

30
C10H18OS
C 1.466 -1.279 -1.735
C 0.281 -1.465 -1.154
C -0.795 -0.434 -1.086
S -1.031 0.073 0.660
C 0.545 0.735 1.025
C 0.742 1.696 1.932
C 2.107 2.177 2.315
O 2.418 1.919 3.673
C 2.616 0.545 3.925
C -2.137 -0.955 -1.622
C -3.242 0.092 -1.530
C -1.976 -1.411 -3.069
H 2.214 -2.059 -1.746
H 1.712 -0.344 -2.221
H 0.056 -2.408 -0.667
H -0.503 0.454 -1.653
H 1.384 0.274 0.512
H -0.100 2.145 2.447
H 2.859 1.720 1.662
H 2.170 3.259 2.209
H 3.446 0.155 3.326
H 1.722 -0.041 3.705
H 2.860 0.448 4.979
H -2.418 -1.820 -1.012
H -4.159 -0.294 -1.973
H -3.454 0.380 -0.503
H -2.956 0.991 -2.079
H -1.207 -2.173 -3.175
H -2.916 -1.816 -3.442
H -1.701 -0.566 -3.703

Harmonic vibrations (cm^-1): 20, 33, 53, 70, 77, 106, 119, 182, 192, 220, 226, 250, 266, 273, 302, 349, 381, 400, 411, 448, 468, 521, 650, 786, 799, 834, 868, 929, 934, 941, 945, 978, 981, 989, 1007, 1020, 1097, 1112, 1139, 1154, 1183, 1185, 1201, 1213, 1234, 1263, 1282, 1310, 1319, 1326, 1352, 1378, 1393, 1407, 1426, 1459, 1476, 1492, 1495, 1496, 1499, 1510, 1516, 1519, 1660, 1684, 2992, 2997, 3017, 3031, 3034, 3045, 3062, 3091, 3102, 3108, 3127, 3131, 3140, 3141, 3146, 3152, 3162, 3235
Zero-point energy: 7.100 eV
Entropy at 298.15 K (vibrations below 60 cm^-1 counted as 60): 524.7 J/(mol K)
Rotational constants (GHz): 1.636, 0.326, 0.293

**C=C[C@H](S/C=C\COC)C(C)C, C10H18OS**

30
C10H18OS
C 2.102 1.891 -1.599
C 0.992 2.082 -0.886
C 0.523 1.166 0.194
S -1.038 0.363 -0.336
C -0.460 -0.568 -1.702
C -1.037 -1.693 -2.138
C -2.218 -2.369 -1.516
O -2.008 -3.759 -1.349
C -1.064 -4.030 -0.336
C 0.255 1.897 1.519
C 1.492 2.681 1.945
C -0.155 0.934 2.627
H 2.747 1.041 -1.411
H 2.398 2.578 -2.378
H 0.353 2.935 -1.089
H 1.260 0.377 0.364
H 0.383 -0.138 -2.229
H -0.631 -2.168 -3.024
H -3.091 -2.279 -2.163
H -2.457 -1.903 -0.553
H -0.084 -3.610 -0.574
H -0.983 -5.110 -0.258
H -1.394 -3.621 0.624
H -0.563 2.604 1.343
H 1.777 3.429 1.207
H 2.340 2.008 2.083
H 1.308 3.186 2.892
H -0.316 1.479 3.557
H 0.636 0.202 2.801
H -1.067 0.392 2.386

Harmonic vibrations (cm^-1): 20, 26, 50, 58, 94, 107, 126, 189, 194, 196, 230, 238, 276, 297, 310, 364, 389, 397, 446, 460, 507, 585, 651, 718, 770, 795, 866, 931, 935, 939, 950, 969, 977, 990, 1002, 1019, 1069, 1112, 1140, 1150, 1183, 1186, 1201, 1211, 1233, 1238, 1284, 1318, 1322, 1352, 1354, 1376, 1406, 1408, 1425, 1460, 1476, 1493, 1493, 1496, 1498, 1510, 1517, 1518, 1655, 1683, 2998, 3000, 3016, 3031, 3034, 3045, 3059, 3085, 3102, 3108, 3127, 3131, 3140, 3140, 3151, 3153, 3172, 3237
Zero-point energy: 7.102 eV
Entropy at 298.15 K (vibrations below 60 cm^-1 counted as 60): 521.7 J/(mol K)
Rotational constants (GHz): 1.315, 0.383, 0.331

**C#C[C@H]1CC[C@H](CN)[C@@]2(OC(F)(F)F)CCS[C@]2(SC)C1, C14H20F3NOS2**

41
C14H20F3NOS2
C 0.279 3.167 -4.038
C 0.086 2.375 -3.150
C -0.123 1.415 -2.062
C 0.684 0.135 -2.319
C 0.126 -1.099 -1.614
C 0.255 -1.197 -0.091
C -0.265 -2.556 0.399
N 0.476 -3.644 -0.243
C -0.317 -0.009 0.702
O -1.635 0.445 0.226
C -2.782 -0.230 0.269
F -2.903 -1.143 -0.706
F -3.011 -0.879 1.418
F -3.765 0.646 0.101
C -0.386 -0.258 2.208
C -0.795 1.042 2.875
S 0.127 2.337 2.009
C 0.510 1.315 0.527
S 2.331 1.122 0.402
C 2.862 0.429 1.970
C 0.144 2.148 -0.728
H 0.442 3.862 -4.823
H -1.177 1.134 -2.081
H 1.733 0.288 -2.072
H 0.640 -0.062 -3.391
H 0.662 -1.959 -2.017
H -0.921 -1.219 -1.899
H 1.322 -1.194 0.140
H -0.078 -2.645 1.468
H -1.345 -2.633 0.251
H 0.130 -3.810 -1.178
H 0.327 -4.503 0.268
H -1.068 -1.061 2.464
H 0.609 -0.550 2.535
H -0.524 1.059 3.928
H -1.864 1.217 2.780
H 2.678 -0.642 2.038
H 2.385 0.963 2.791
H 3.935 0.602 2.010
H -0.741 2.732 -0.490
H 0.957 2.859 -0.877

Harmonic vibrations (cm^-1): 28, 49, 62, 77, 100, 108, 111, 133, 142, 172, 185, 191, 210, 218, 226, 235, 268, 271, 281, 298, 300, 323, 334, 361, 368, 385, 423, 462, 472, 497, 511, 546, 562, 594, 612, 629, 644, 649, 660, 719, 730, 747, 760, 772, 818, 836, 849, 867, 892, 918, 945, 969, 981, 984, 1004, 1011, 1026, 1037, 1046, 1081, 1083, 1092, 1123, 1135, 1145, 1168, 1179, 1180, 1195, 1225, 1244, 1256, 1266, 1286, 1306, 1315, 1319, 1335, 1343, 1346, 1359, 1376, 1378, 1386, 1406, 1410, 1439, 1477, 1489, 1493, 1497, 1498, 1501, 1509, 1517, 1667, 2169, 3029, 3036, 3048, 3050, 3055, 3062, 3063, 3076, 3096, 3100, 3107, 3109, 3121, 3123, 3131, 3135, 3165, 3464, 3514, 3595
Zero-point energy: 8.981 eV
Entropy at 298.15 K (vibrations below 60 cm^-1 counted as 60): 627.2 J/(mol K)
Rotational constants (GHz): 0.294, 0.257, 0.231

**CCOc1cccc(OC(C)=O)c1, C10H12O3**

25
C10H12O3
C -2.764 3.124 0.248
C -1.633 2.132 0.136
O -2.156 0.958 -0.471
C -1.318 -0.101 -0.602
C -1.888 -1.272 -1.107
C -1.109 -2.404 -1.265
C 0.244 -2.393 -0.925
C 0.785 -1.222 -0.434
O 2.156 -1.218 -0.185
C 2.601 -0.826 1.040
C 4.096 -0.920 1.087
O 1.889 -0.467 1.934
C 0.032 -0.064 -0.268
H -2.410 4.036 0.726
H -3.151 3.375 -0.737
H -3.574 2.710 0.845
H -0.822 2.533 -0.476
H -1.229 1.883 1.121
H -2.938 -1.270 -1.359
H -1.554 -3.308 -1.654
H 0.868 -3.265 -1.041
H 4.400 -1.949 0.911
H 4.447 -0.586 2.056
H 4.527 -0.309 0.296
H 0.501 0.823 0.124

Harmonic vibrations (cm^-1): 29, 57, 65, 84, 93, 121, 167, 238, 261, 274, 304, 340, 386, 461, 474, 536, 586, 598, 612, 683, 697, 759, 794, 834, 860, 887, 909, 938, 985, 994, 1017, 1038, 1070, 1087, 1098, 1151, 1167, 1189, 1195, 1253, 1302, 1312, 1315, 1357, 1405, 1409, 1436, 1480, 1480, 1487, 1494, 1510, 1526, 1538, 1643, 1660, 1820, 3016, 3053, 3060, 3067, 3134, 3140, 3143, 3183, 3194, 3213, 3220, 3245
Zero-point energy: 5.525 eV
Entropy at 298.15 K (vibrations below 60 cm^-1 counted as 60): 478.2 J/(mol K)
Rotational constants (GHz): 1.192, 0.490, 0.364